# Computed enthalpies of isomers of C4H8BNO2 (gas phase, 298.15 K, from a machine-learned potential, ±0.8 kJ/mol)

{"isomer": "C=C(N)/C=C/B(O)O", "enthalpy_above_the_lowest_of_these_kj_per_mol": 0.2}
{"isomer": "C=C(N)/C=C\\B(O)O", "enthalpy_above_the_lowest_of_these_kj_per_mol": 0.0}